A relaxed molecule: calculated positions (Å); atoms in the order of the SMILES, hydrogens last

FC(F)(F)c1ccc([C@H]2CCC=C2Br)cc1

26
FC(F)(F)c1ccc([C@H]2CCC=C2Br)cc1
F 0.883 1.252 -4.594
C 1.565 1.732 -3.549
F 2.866 1.564 -3.810
F 1.346 3.057 -3.520
C 1.160 1.076 -2.264
C -0.138 0.599 -2.108
C -0.518 0.027 -0.904
C 0.385 -0.076 0.155
C -0.042 -0.685 1.463
C -1.084 0.163 2.230
C -1.998 -0.842 2.955
C -1.832 -2.099 2.146
C -0.772 -2.002 1.348
Br -0.106 -3.375 0.254
C 1.681 0.403 -0.019
C 2.072 0.980 -1.221
H -0.839 0.664 -2.928
H -1.523 -0.360 -0.788
H 0.853 -0.841 2.075
H -1.671 0.721 1.501
H -0.615 0.880 2.899
H -1.671 -1.015 3.984
H -3.032 -0.500 3.002
H -2.447 -2.980 2.252
H 2.395 0.316 0.790
H 3.081 1.342 -1.350